Relaxed molecules: computed positions (Å); atoms in the order of the SMILES, hydrogens last

N[C@@H](S)C(=O)NCCc1ccccc1:

Angles: N1–C2–S3 112°, N1–C2–C4 112°, S3–C2–C4 110°, C2–C4–O5 122°, C2–C4–N6 114°, O5–C4–N6 124°, C4–N6–C7 121°, N6–C7–C8 112°, C7–C8–C9 112°, C8–C9–C10 120°, C8–C9–C14 121°, C10–C9–C14 119°, C9–C10–C11 121°, C10–C11–C12 120°, C11–C12–C13 120°, C12–C13–C14 120°, C9–C14–C13 121°

atom,x (Å),y (Å),z (Å)
N1,-2.626,-0.362,0.111
C2,-2.383,-0.786,-1.250
S3,-2.690,0.554,-2.459
C4,-0.957,-1.324,-1.429
O5,-0.429,-1.415,-2.527
N6,-0.372,-1.714,-0.283
C7,1.041,-2.029,-0.231
C8,1.920,-0.797,-0.494
C9,1.508,0.368,0.360
C10,0.664,1.354,-0.154
C11,0.211,2.394,0.653
C12,0.598,2.462,1.987
C13,1.444,1.488,2.507
C14,1.894,0.450,1.697
H15,-2.182,0.532,0.286
H16,-3.615,-0.257,0.285
H17,-3.059,-1.611,-1.472
H18,-1.877,0.049,-3.396
H19,-0.870,-1.479,0.561
H20,1.244,-2.433,0.759
H21,1.259,-2.799,-0.970
H22,2.959,-1.071,-0.299
H23,1.836,-0.534,-1.547
H24,0.357,1.305,-1.191
H25,-0.438,3.152,0.236
H26,0.251,3.271,2.614
H27,1.758,1.539,3.540
H28,2.554,-0.304,2.108

CN(C)C[C@@H](O)c1ccc([N+](=O)[O-])cc1:

Angles: C1–N2–C3 110°, C1–N2–C4 112°, C3–N2–C4 111°, N2–C4–C5 110°, C4–C5–O6 109°, C4–C5–C7 110°, O6–C5–C7 110°, C5–C7–C8 121°, C5–C7–C15 119°, C8–C7–C15 120°, C7–C8–C9 120°, C8–C9–C10 119°, C9–C10–N11 119°, C9–C10–C14 122°, N11–C10–C14 119°, C10–N11–O12 118°, C10–N11–O13 118°, O12–N11–O13 125°, C10–C14–C15 118°, C7–C15–C14 121°

atom,x (Å),y (Å),z (Å)
C1,2.878,-2.081,-0.234
N2,2.698,-0.664,0.047
C3,3.714,0.116,-0.640
C4,1.362,-0.212,-0.315
C5,0.343,-0.689,0.723
O6,0.822,-0.376,2.011
C7,-0.986,-0.028,0.481
C8,-1.378,1.084,1.224
C9,-2.585,1.717,0.955
C10,-3.383,1.222,-0.063
N11,-4.658,1.888,-0.352
O12,-4.949,2.871,0.313
O13,-5.352,1.420,-1.244
C14,-3.023,0.114,-0.814
C15,-1.818,-0.510,-0.530
H16,2.161,-2.675,0.329
H17,3.878,-2.383,0.070
H18,2.755,-2.304,-1.304
H19,4.702,-0.201,-0.307
H20,3.591,1.171,-0.402
H21,3.663,-0.005,-1.731
H22,1.065,-0.544,-1.320
H23,1.360,0.879,-0.305
H24,0.205,-1.772,0.628
H25,1.786,-0.426,1.929
H26,-0.737,1.437,2.017
H27,-2.910,2.578,1.518
H28,-3.681,-0.241,-1.591
H29,-1.523,-1.383,-1.096

CSCCN=[N+]=[N-]:

Angles: C1–S2–C3 100°, S2–C3–C4 115°, C3–C4–N5 112°, C4–N5–N6 115°, N5–N6–N7 173°

atom,x (Å),y (Å),z (Å)
C1,-1.089,1.598,-0.548
S2,-0.140,1.292,0.953
C3,1.226,0.338,0.267
C4,0.847,-1.052,-0.220
N5,0.372,-1.911,0.873
N6,-0.851,-1.906,1.037
N7,-1.956,-2.009,1.273
H8,-0.467,2.074,-1.304
H9,-1.893,2.276,-0.274
H10,-1.528,0.686,-0.946
H11,1.687,0.900,-0.548
H12,1.954,0.252,1.073
H13,1.733,-1.542,-0.620
H14,0.106,-0.998,-1.020

C=C[C@@H](S/C=C\C(C)=O)B(O)O:

Angles: C1–C2–C3 124°, C2–C3–S4 112°, C2–C3–B10 115°, S4–C3–B10 107°, C3–S4–C5 100°, S4–C5–C6 129°, C5–C6–C7 130°, C6–C7–C8 120°, C6–C7–O9 119°, C8–C7–O9 121°, C3–B10–O11 118°, C3–B10–O12 123°, O11–B10–O12 119°

atom,x (Å),y (Å),z (Å)
C1,0.679,-0.165,3.132
C2,-0.314,-0.360,2.264
C3,-0.702,0.631,1.219
S4,-0.423,-0.020,-0.464
C5,1.318,-0.117,-0.466
C6,2.148,-0.478,-1.459
C7,1.836,-0.899,-2.840
C8,0.404,-1.002,-3.292
O9,2.754,-1.162,-3.595
B10,-2.219,1.119,1.287
O11,-2.906,0.909,2.434
O12,-2.827,1.762,0.254
H13,0.923,-0.905,3.879
H14,1.258,0.749,3.127
H15,-0.885,-1.280,2.290
H16,-0.079,1.527,1.314
H17,1.750,0.141,0.494
H18,3.209,-0.470,-1.245
H19,-0.151,-1.692,-2.655
H20,0.386,-1.351,-4.320
H21,-0.086,-0.030,-3.223
H22,-3.798,1.261,2.388
H23,-2.274,1.832,-0.528

C[S@@](=O)[C@@H]1COC1=O:

Angles: C1–S2–O3 108°, C1–S2–C4 95°, O3–S2–C4 106°, S2–C4–C5 114°, S2–C4–C7 114°, C5–C4–C7 84°, C4–C5–O6 90°, C5–O6–C7 92°, C4–C7–O6 94°, C4–C7–O8 137°, O6–C7–O8 129°

atom,x (Å),y (Å),z (Å)
C1,0.232,0.573,-2.012
S2,-0.846,-0.394,-0.957
O3,-0.794,-1.796,-1.421
C4,0.234,-0.305,0.492
C5,-0.418,-0.797,1.781
O6,-0.396,0.569,2.317
C7,0.208,1.049,1.195
O8,0.530,2.164,0.945
H9,0.394,1.548,-1.555
H10,-0.272,0.675,-2.969
H11,1.168,0.030,-2.136
H12,1.212,-0.704,0.234
H13,-1.439,-1.156,1.692
H14,0.186,-1.456,2.394

O=C(O)[C@H]1C=C[C@H](C(=O)O)C=C1:

Angles: O1–C2–O3 123°, O1–C2–C4 126°, O3–C2–C4 111°, C2–C4–C5 111°, C2–C4–C12 111°, C5–C4–C12 113°, C4–C5–C6 124°, C5–C6–C7 123°, C6–C7–C8 111°, C6–C7–C11 113°, C8–C7–C11 111°, C7–C8–O9 126°, C7–C8–O10 111°, O9–C8–O10 123°, C7–C11–C12 124°, C4–C12–C11 123°

atom,x (Å),y (Å),z (Å)
O1,-1.470,-1.071,-2.838
C2,-0.319,-1.066,-2.494
O3,0.606,-1.892,-3.025
C4,0.294,-0.147,-1.454
C5,-0.734,0.797,-0.914
C6,-0.993,0.938,0.384
C7,-0.297,0.147,1.455
C8,0.320,1.064,2.495
O9,1.468,1.054,2.851
O10,-0.598,1.906,3.012
C11,0.729,-0.799,0.914
C12,0.990,-0.939,-0.383
H13,0.142,-2.441,-3.670
H14,1.059,0.419,-2.001
H15,-1.292,1.374,-1.636
H16,-1.746,1.640,0.712
H17,-1.061,-0.417,2.005
H18,-0.133,2.448,3.662
H19,1.289,-1.376,1.637
H20,1.746,-1.639,-0.710

CC(C)[C@@H](O)C(=O)CP(C)C:

Angles: C1–C2–C3 111°, C1–C2–C4 109°, C3–C2–C4 112°, C2–C4–O5 111°, C2–C4–C6 111°, O5–C4–C6 110°, C4–C6–O7 119°, C4–C6–C8 119°, O7–C6–C8 123°, C6–C8–P9 114°, C8–P9–C10 101°, C8–P9–C11 102°, C10–P9–C11 99°

atom,x (Å),y (Å),z (Å)
C1,0.630,1.240,-2.983
C2,-0.219,0.429,-2.014
C3,-1.704,0.680,-2.243
C4,0.195,0.768,-0.569
O5,0.008,2.131,-0.293
C6,-0.591,-0.065,0.430
O7,-1.420,0.486,1.133
C8,-0.291,-1.523,0.535
P9,0.759,-1.964,2.018
C10,-0.327,-1.395,3.379
C11,1.985,-0.592,2.030
H12,1.692,1.030,-2.852
H13,0.472,2.305,-2.817
H14,0.361,1.007,-4.012
H15,-0.009,-0.634,-2.173
H16,-1.943,1.723,-2.037
H17,-2.331,0.057,-1.606
H18,-1.964,0.472,-3.279
H19,1.258,0.525,-0.454
H20,-0.712,2.165,0.354
H21,0.232,-1.887,-0.348
H22,-1.219,-2.083,0.652
H23,0.233,-1.476,4.311
H24,-1.194,-2.050,3.450
H25,-0.668,-0.369,3.246
H26,1.529,0.398,2.042
H27,2.652,-0.674,1.173
H28,2.590,-0.704,2.930

CO[C@@](O)(CC(N)=O)[C@H]1CO1:

Angles: C1–O2–C3 114°, O2–C3–O4 113°, O2–C3–C5 105°, O2–C3–C9 109°, O4–C3–C5 112°, O4–C3–C9 109°, C5–C3–C9 109°, C3–C5–C6 111°, C5–C6–N7 116°, C5–C6–O8 122°, N7–C6–O8 122°, C3–C9–C10 122°, C3–C9–O11 116°, C10–C9–O11 60°, C9–C10–O11 59°, C9–O11–C10 61°

atom,x (Å),y (Å),z (Å)
C1,0.462,-1.942,-1.264
O2,0.332,-1.229,-0.044
C3,0.018,0.143,-0.206
O4,-1.103,0.342,-0.997
C5,-0.189,0.662,1.216
C6,-1.378,-0.009,1.862
N7,-1.197,-0.475,3.116
O8,-2.458,-0.094,1.291
C9,1.198,0.857,-0.835
C10,1.130,1.459,-2.163
O11,1.061,2.266,-0.981
H12,0.664,-2.973,-0.993
H13,1.290,-1.561,-1.865
H14,-0.456,-1.887,-1.846
H15,-1.875,0.194,-0.422
H16,0.722,0.503,1.790
H17,-0.386,1.732,1.159
H18,-1.955,-0.967,3.551
H19,-0.284,-0.523,3.523
H20,2.158,0.535,-0.445
H21,0.204,1.390,-2.711
H22,2.042,1.574,-2.734